# Conformers of CC(=O)Nc1cnc(C=O)cn1, calculated (isolated molecules, atoms numbered as in the SMILES, hydrogens last, machine-learned potential, ±0.004 eV)

{"conformer": "1", "shape": "C1-C2-N4-C5 179°; C2-N4-C5-C6 0°; N7-C8-C9-O10 -180°", "energy_above_the_lowest_ev": 0.000}
{"conformer": "2", "shape": "C1-C2-N4-C5 -1°; C2-N4-C5-C6 180°; N7-C8-C9-O10 180°", "energy_above_the_lowest_ev": 0.148}
{"conformer": "3", "shape": "C1-C2-N4-C5 179°; C2-N4-C5-C6 0°; N7-C8-C9-O10 1°", "energy_above_the_lowest_ev": 0.173}
{"conformer": "4", "shape": "C1-C2-N4-C5 0°; C2-N4-C5-C6 0°; N7-C8-C9-O10 -179°", "energy_above_the_lowest_ev": 0.209}
{"conformer": "5", "shape": "C1-C2-N4-C5 -1°; C2-N4-C5-C6 180°; N7-C8-C9-O10 0°", "energy_above_the_lowest_ev": 0.298}